## Electron affinities of radicals (computed, isolated molecules, 298.15 K, from a machine-learned potential, ±0.5 kcal/mol)

radical	anion	electron affinity (kcal/mol)
O=C([CH]Cl)N=CC(F)(F)F	O=C([CH-]Cl)N=CC(F)(F)F	62.3
O=C([CH]O)N=CBr	O=C([CH-]O)N=CBr	50.1
[O]CC(=O)N=CBr	O=C(C[O-])N=CBr	67.4
O=C([CH]O)N=CCCl	O=C([CH-]O)N=CCCl	47.2
O=C([CH]O)N=Cc1ccc([N+](=O)[O-])cc1	O=C([CH-]O)N=Cc1ccc([N+](=O)[O-])cc1	57.1
O=C([CH]OC(F)(F)F)N=CB(O)O	O=C([CH-]OC(F)(F)F)N=CB(O)O	65.6
[O]B(O)C=NC(=O)COC(F)(F)F	O=C(COC(F)(F)F)N=CB([O-])O	86.3
O=C([CH]OC(F)(F)F)N=CCc1ccccc1	O=C([CH-]OC(F)(F)F)N=CCc1ccccc1	57.2